**Isomers, calculated (isolated molecules, 298.15 K)**

**C9H12N2OS (±1 kJ/mol)**

{"isomer": "C=C[C@H]1CCC[C@@H]1Oc1cnns1", "delta_h_relative_to_the_lowest_isomer_listed_kj_per_mol": 0.0}
{"isomer": "C=C[C@H]1CCC[C@H]1Oc1cnns1", "delta_h_relative_to_the_lowest_isomer_listed_kj_per_mol": 2.5}

**C7H14ClNO (±0.8 kJ/mol)**

{"isomer": "COCCN(C)/C=C/CCl", "delta_h_relative_to_the_lowest_isomer_listed_kj_per_mol": 0.0}
{"isomer": "COCCN(C)/C=C\\CCl", "delta_h_relative_to_the_lowest_isomer_listed_kj_per_mol": 18.5}

**C13H13FO (±1 kJ/mol)**

{"isomer": "FC/C=C/C=C/C=C\\Oc1ccccc1", "delta_h_relative_to_the_lowest_isomer_listed_kj_per_mol": 0.0}
{"isomer": "FC/C=C/C=C/C=C/Oc1ccccc1", "delta_h_relative_to_the_lowest_isomer_listed_kj_per_mol": 1.6}
{"isomer": "FC/C=C/C=C\\C=C/Oc1ccccc1", "delta_h_relative_to_the_lowest_isomer_listed_kj_per_mol": 6.2}
{"isomer": "FC/C=C/C=C\\C=C\\Oc1ccccc1", "delta_h_relative_to_the_lowest_isomer_listed_kj_per_mol": 7.1}

**C8H11N3S2 (±1 kJ/mol)**

{"isomer": "CS[C@H]1c2nccc(S)c2[C@H]1NN", "delta_h_relative_to_the_lowest_isomer_listed_kj_per_mol": 0.0}
{"isomer": "CS[C@H]1c2nccc(S)c2[C@@H]1NN", "delta_h_relative_to_the_lowest_isomer_listed_kj_per_mol": 2.6}

**C13H10F3N3O4 (±4 kJ/mol)**

{"isomer": "CC(=O)N(C(=O)CC(=O)O)c1ccc2[nH]cnc2c1C(F)(F)F", "delta_h_relative_to_the_lowest_isomer_listed_kj_per_mol": 0.0}
{"isomer": "CC(=O)[C@H](c1cnno1)N(c1ccccc1C(=O)O)C(F)(F)F", "delta_h_relative_to_the_lowest_isomer_listed_kj_per_mol": 289.1}
{"isomer": "COc1cnnc(Oc2ncc(C=O)c(OC)c2C(F)(F)F)c1", "delta_h_relative_to_the_lowest_isomer_listed_kj_per_mol": 395.2}
{"isomer": "C#COc1nc(OCc2ncno2)cc(C(F)(F)F)c1OCC", "delta_h_relative_to_the_lowest_isomer_listed_kj_per_mol": 557.6}

**C8H14 (±0.8 kJ/mol)**

{"isomer": "CC[C@H]1[C@@H]2CCC[C@H]12", "delta_h_relative_to_the_lowest_isomer_listed_kj_per_mol": 0.0}
{"isomer": "CC[C@@H]1[C@@H]2CCC[C@H]12", "delta_h_relative_to_the_lowest_isomer_listed_kj_per_mol": 16.6}